Calculated bond strengths (isolated molecules, 298.15 K, from a machine-learned potential, ±0.02 eV)

**CC(=O)Oc1ccc(C(F)(F)F)s1**

| bond | radicals formed | bond dissociation enthalpy (eV) |
| --- | --- | --- |
| C-F | CC(=O)Oc1ccc([C](F)F)s1 + [F] | 5.091 |
| C-H | CC(=O)Oc1[c]cc(C(F)(F)F)s1 + [H] | 5.064 |
| C-H | CC(=O)Oc1c[c]c(C(F)(F)F)s1 + [H] | 5.062 |
| C-C | CC(=O)Oc1cc[c]s1 + F[C](F)F | 4.915 |
| C-O | CC([O])=O + FC(F)(F)c1cc[c]s1 | 4.341 |
| C-H | [CH2]C(=O)Oc1ccc(C(F)(F)F)s1 + [H] | 4.262 |
| C-C | [CH3] + O=[C]Oc1ccc(C(F)(F)F)s1 | 4.095 |
| C-O | C[C]=O + [O]c1ccc(C(F)(F)F)s1 | 2.681 |

**CC(=O)Oc1ccc(C(N)=O)s1**

| bond | radicals formed | bond dissociation enthalpy (eV) |
| --- | --- | --- |
| C-H | CC(=O)Oc1[c]cc(C(N)=O)s1 + [H] | 5.037 |
| C-H | CC(=O)Oc1c[c]c(C(N)=O)s1 + [H] | 4.948 |
| N-H | CC(=O)Oc1ccc(C([NH])=O)s1 + [H] | 4.779 |
| C-C | CC(=O)Oc1cc[c]s1 + N[C]=O | 4.599 |
| C-O | CC([O])=O + NC(=O)c1cc[c]s1 | 4.339 |
| C-H | [CH2]C(=O)Oc1ccc(C(N)=O)s1 + [H] | 4.256 |
| C-N | CC(=O)Oc1ccc([C]=O)s1 + [NH2] | 4.135 |
| C-C | [CH3] + NC(=O)c1ccc(O[C]=O)s1 | 4.075 |
| C-O | C[C]=O + NC(=O)c1ccc([O])s1 | 2.579 |

**CC(=O)Oc1ccc(C2CO2)s1**

| bond | radicals formed | bond dissociation enthalpy (eV) |
| --- | --- | --- |
| C-H | CC(=O)Oc1[c]cc(C2CO2)s1 + [H] | 5.053 |
| C-H | CC(=O)Oc1c[c]c(C2CO2)s1 + [H] | 4.982 |
| C-C | CC(=O)Oc1cc[c]s1 + [CH]1CO1 | 4.911 |
| C-H | CC(=O)Oc1ccc(C2[CH]O2)s1 + [H] | 4.494 |
| C-O | CC([O])=O + [c]1ccc(C2CO2)s1 | 4.304 |
| C-H | [CH2]C(=O)Oc1ccc(C2CO2)s1 + [H] | 4.266 |
| C-H | CC(=O)Oc1ccc([C]2CO2)s1 + [H] | 4.121 |
| C-C | [CH3] + O=[C]Oc1ccc(C2CO2)s1 | 4.067 |
| C-O | C[C]=O + [O]c1ccc(C2CO2)s1 | 2.530 |

**CC(=O)Oc1ccc(C=O)s1**

| bond | radicals formed | bond dissociation enthalpy (eV) |
| --- | --- | --- |
| C-H | CC(=O)Oc1[c]cc(C=O)s1 + [H] | 5.047 |
| C-H | CC(=O)Oc1c[c]c(C=O)s1 + [H] | 5.018 |
| C-C | CC(=O)Oc1cc[c]s1 + [CH]=O | 4.565 |
| C-O | CC([O])=O + O=Cc1cc[c]s1 | 4.345 |
| C-H | [CH2]C(=O)Oc1ccc(C=O)s1 + [H] | 4.258 |
| C-C | [CH3] + O=[C]Oc1ccc(C=O)s1 | 4.088 |
| C-H | CC(=O)Oc1ccc([C]=O)s1 + [H] | 3.858 |
| C-O | C[C]=O + [O]c1ccc(C=O)s1 | 2.666 |

**CC(=O)Oc1ccc(CF)s1**

| bond | radicals formed | bond dissociation enthalpy (eV) |
| --- | --- | --- |
| C-H | CC(=O)Oc1[c]cc(CF)s1 + [H] | 5.047 |
| C-H | CC(=O)Oc1c[c]c(CF)s1 + [H] | 5.004 |
| C-C | CC(=O)Oc1cc[c]s1 + [CH2]F | 4.696 |
| C-O | CC([O])=O + FCc1cc[c]s1 | 4.326 |
| C-H | [CH2]C(=O)Oc1ccc(CF)s1 + [H] | 4.257 |
| C-F | [CH2]c1ccc(OC(C)=O)s1 + [F] | 4.156 |
| C-C | [CH3] + O=[C]Oc1ccc(CF)s1 | 4.154 |
| C-H | CC(=O)Oc1ccc([CH]F)s1 + [H] | 3.752 |
| C-O | C[C]=O + [O]c1ccc(CF)s1 | 2.604 |

**CC(=O)Oc1ccc(N(C)C)s1**

| bond | radicals formed | bond dissociation enthalpy (eV) |
| --- | --- | --- |
| C-H | CC(=O)Oc1[c]cc(N(C)C)s1 + [H] | 5.026 |
| C-H | CC(=O)Oc1c[c]c(N(C)C)s1 + [H] | 5.006 |
| C-O | CC([O])=O + CN(C)c1cc[c]s1 | 4.298 |
| C-H | [CH2]C(=O)Oc1ccc(N(C)C)s1 + [H] | 4.244 |
| C-N | CC(=O)Oc1cc[c]s1 + C[N]C | 4.239 |
| C-C | [CH3] + CN(C)c1ccc(O[C]=O)s1 | 4.035 |
| C-H | [CH2]N(C)c1ccc(OC(C)=O)s1 + [H] | 3.936 |
| C-N | C[N]c1ccc(OC(C)=O)s1 + [CH3] | 2.593 |
| C-O | C[C]=O + CN(C)c1ccc([O])s1 | 2.238 |

**CC(=O)Oc1ccc(S(C)(=O)=O)s1**

| bond | radicals formed | bond dissociation enthalpy (eV) |
| --- | --- | --- |
| C-H | CC(=O)Oc1c[c]c(S(C)(=O)=O)s1 + [H] | 5.079 |
| C-H | CC(=O)Oc1[c]cc(S(C)(=O)=O)s1 + [H] | 5.056 |
| C-H | [CH2]S(=O)(=O)c1ccc(OC(C)=O)s1 + [H] | 4.506 |
| C-O | CC([O])=O + CS(=O)(=O)c1cc[c]s1 | 4.337 |
| C-H | [CH2]C(=O)Oc1ccc(S(C)(=O)=O)s1 + [H] | 4.268 |
| C-C | [CH3] + CS(=O)(=O)c1ccc(O[C]=O)s1 | 4.144 |
| C-S | CC(=O)Oc1cc[c]s1 + C[S](=O)=O | 3.755 |
| C-S | CC(=O)Oc1ccc([S](=O)=O)s1 + [CH3] | 3.149 |
| C-O | C[C]=O + CS(=O)(=O)c1ccc([O])s1 | 2.705 |

**CC(=O)Oc1cccs1**

| bond | radicals formed | bond dissociation enthalpy (eV) |
| --- | --- | --- |
| C-H | CC(=O)Oc1cc[c]s1 + [H] | 5.095 |
| C-H | CC(=O)Oc1[c]ccs1 + [H] | 5.040 |
| C-H | CC(=O)Oc1c[c]cs1 + [H] | 4.993 |
| C-O | CC([O])=O + [c]1cccs1 | 4.320 |
| C-H | [CH2]C(=O)Oc1cccs1 + [H] | 4.256 |
| C-C | [CH3] + O=[C]Oc1cccs1 | 4.052 |
| C-O | C[C]=O + [O]c1cccs1 | 2.599 |